Calculated bonds broken and formed (isolated molecules, 298.15 K, bond dissociation enthalpies in kJ/mol, from a machine-learned potential, ±2 kJ/mol)

NCc1cc2cccc(C=O)c2[nH]1 + F → NCc1cc2cccc(F)c2[nH]1 + C=O: ΔH 112 kJ/mol
  broken: C-C in NCc1cc2cccc(C=O)c2[nH]1 438, F-H in F 570
  formed: C-F in NCc1cc2cccc(F)c2[nH]1 528, C-H in C=O 368

CSCC(=O)NCCO + [H][H] → CNC(=O)CSC + CO: ΔH -15 kJ/mol
  broken: C-C in CSCC(=O)NCCO 343, H-H in [H][H] 435
  formed: C-H in CNC(=O)CSC 391, C-H in CO 402

CC1OCOO1 + F → FCC1OCOO1 + [H][H]: ΔH 101 kJ/mol
  broken: C-H in CC1OCOO1 435, F-H in F 570
  formed: C-F in FCC1OCOO1 469, H-H in [H][H] 435